Reaction enthalpies from bond strengths (calculated, isolated molecules, 298.15 K, bond dissociation enthalpies in kJ/mol, ±2 kJ/mol)

COC(CCl)OC + hydrogen peroxide (OO) -> OCCl + COC(O)OC
Broken: C-C in COC(CCl)OC 361, O-O in hydrogen peroxide (OO) 210
Formed: C-O in OCCl 396, C-O in COC(O)OC 433
ΔH = 571 - 829 = -258 kJ/mol